Computed conformers of CCOc1nc(F)n(C(F)(F)F)n1 (isolated molecules, atoms numbered as in the SMILES, hydrogens last, from a machine-learned potential, ±0.004 eV)

| conformer | shape | energy above the lowest (eV) |
| --- | --- | --- |
| 1 | C1-C2-O3-C4 82°; C2-O3-C4-N5 -179°; C6-N8-C9-F10 -96° | 0.000 |
| 2 | C1-C2-O3-C4 180°; C2-O3-C4-N5 -180°; C6-N8-C9-F10 -180° | 0.008 |
| 3 | C1-C2-O3-C4 180°; C2-O3-C4-N5 -1°; C6-N8-C9-F10 -59° | 0.068 |
| 4 | C1-C2-O3-C4 -79°; C2-O3-C4-N5 -4°; C6-N8-C9-F10 179° | 0.078 |